**Enthalpies of isomers (calculated, gas phase, 298.15 K, ±0.3 kcal/mol)**

C12H15N3O4:

isomer,enthalpy above the lowest of these (kcal/mol)
CCO[C@@H]1C[C@H]1OC(=O)c1cnc(OC2CC2)nn1,0.0
CCO[C@@H]1C[C@@H]1OC(=O)c1cnc(OC2CC2)nn1,2.0

C15H29N3O4SSi:

isomer,enthalpy above the lowest of these (kcal/mol)
COC[C@@H]([C@@H]1CCC[C@H](S(N)(=O)=O)[C@H]1Cc1ncno1)[Si](C)(C)C,0.0
COC[C@@H]([C@@H]1CCC[C@H](S(N)(=O)=O)[C@@H]1Cc1ncno1)[Si](C)(C)C,2.6
COC[C@@H]([C@H]1CCC[C@@H](S(N)(=O)=O)[C@@H]1Cc1ncno1)[Si](C)(C)C,2.6
COC[C@@H]([C@@H]1CCC[C@@H](S(N)(=O)=O)[C@@H]1Cc1ncno1)[Si](C)(C)C,4.7

C7H14N2O2S2:

isomer,enthalpy above the lowest of these (kcal/mol)
NS(=O)(=O)[C@@H]1CC[C@@H]2CSCN[C@H]21,0.0
NS(=O)(=O)[C@@H]1CC[C@H]2CSCN[C@@H]21,0.2
NS(=O)(=O)[C@@H]1CC[C@H]2CSCN[C@H]21,1.2
NS(=O)(=O)[C@@H]1CC[C@@H]2CSCN[C@@H]21,2.6

C3H4BrNO2:

isomer,enthalpy above the lowest of these (kcal/mol)
CC(=O)O/N=C\Br,0.0
CC(=O)O/N=C/Br,2.6